## Conformers of CP(C)C(C)(C)c1ccccc1 (computed, isolated molecules, atoms numbered as in the SMILES, hydrogens last, ±0.1 kcal/mol)

| conformer | shape | ΔE (kcal/mol) |
| --- | --- | --- |
| 1 | C1-P2-C4-C5 -72°; P2-C4-C7-C8 91° | 0.00 |
| 2 | C1-P2-C4-C5 -61°; P2-C4-C7-C8 61° | 0.51 |